Bonds broken and formed, calculated (isolated molecules, 298.15 K, bond dissociation enthalpies in kcal/mol, from a machine-learned potential, ±0.5 kcal/mol):

C#CC(N)(C#N)CF + ammonia (N) -> aminoacetylene (C#CN) + N#CC(N)CF: ΔH 6.4 kcal/mol
  broken: C-C in C#CC(N)(C#N)CF 102.4, N-H in ammonia (N) 107.2
  formed: C-N in aminoacetylene (C#CN) 120.8, C-H in N#CC(N)CF 82.4